Calculated bonds broken and formed (gas phase, 298.15 K, bond dissociation enthalpies in kcal/mol, from a machine-learned potential, ±0.5 kcal/mol)

CCc1cnno1 + ClCl (chlorine) → Cl (hydrogen chloride) + ClCCc1cnno1; broken H-C in CCc1cnno1 102.3, Cl-Cl in ClCl (chlorine) 57.8; formed H-Cl in Cl (hydrogen chloride) 103.0, C-Cl in ClCCc1cnno1 84.3; ΔH 160.1 - 187.3 = -27.2 kcal/mol